# Conformers (computed, isolated molecules, atoms numbered as in the SMILES, hydrogens last, from a machine-learned potential, ±0.4 kJ/mol)

## FC(F)[C@H]1CC[C@@H]2CCCS[C@@H]21

conformer,shape,relative energy (kJ/mol)
1,F1-C2-C4-C5 58°; C6 on C7 axial; C4 on C12 equatorial,0.0
2,F1-C2-C4-C5 179°; C6 on C7 axial; C4 on C12 equatorial,2.2
3,F1-C2-C4-C5 59°,9.4
4,F1-C2-C4-C5 62°,11.6
5,F1-C2-C4-C5 -59°,16.1

## COC(=O)/C(C)=C/C1CCC1

conformer,shape,relative energy (kJ/mol)
1,C1-O2-C3-O4 0°; O2-C3-C5-C6 180°; C5-C7-C8-C9 -126°,0.0
2,C1-O2-C3-O4 0°; O2-C3-C5-C6 1°; C5-C7-C8-C9 130°,0.6
3,C1-O2-C3-O4 0°; O2-C3-C5-C6 1°; C5-C7-C8-C9 -132°,4.3
4,C1-O2-C3-O4 0°; O2-C3-C5-C6 180°; C5-C7-C8-C9 179°,6.8

## COC(=O)/C(C)=C\C1CCC1

conformer,shape,relative energy (kJ/mol)
1,C1-O2-C3-O4 0°; O2-C3-C5-C6 15°; C5-C7-C8-C9 159°,0.0
2,C1-O2-C3-O4 0°; O2-C3-C5-C6 12°; C5-C7-C8-C9 164°,0.1
3,C1-O2-C3-O4 -1°; O2-C3-C5-C6 164°; C5-C7-C8-C9 -160°,3.2

## CNCC(=O)Nc1nn(C(C)(C)C)cc1C

conformer,shape,relative energy (kJ/mol)
1,C1-N2-C3-C4 80°; N2-C3-C4-O5 -156°; C3-C4-N6-C7 -174°; C4-N6-C7-N8 133°; N8-N9-C10-C11 62°; hydrogen bond N6-H···N2 2.15 Å,0.0
2,C1-N2-C3-C4 -169°; N2-C3-C4-O5 -157°; C3-C4-N6-C7 -177°; C4-N6-C7-N8 133°; N8-N9-C10-C11 -179°; hydrogen bond N6-H···N2 2.18 Å,3.7
3,C1-N2-C3-C4 167°; N2-C3-C4-O5 167°; C3-C4-N6-C7 -173°; C4-N6-C7-N8 134°; N8-N9-C10-C11 -179°,4.1
4,C1-N2-C3-C4 -53°; N2-C3-C4-O5 111°; C3-C4-N6-C7 -11°; C4-N6-C7-N8 9°; N8-N9-C10-C11 179°; hydrogen bond N2-H···N8 2.20 Å,15.0
5,C1-N2-C3-C4 83°; N2-C3-C4-O5 -160°; C3-C4-N6-C7 179°; C4-N6-C7-N8 -1°; N8-N9-C10-C11 179°; hydrogen bond N6-H···N2 2.11 Å,16.7

## CCO[C@]1(C(F)(F)F)CCC[C@@H](C(=O)O)NS1

conformer,shape,relative energy (kJ/mol)
1,C1-C2-O3-C4 -164°; C2-O3-C4-C5 -59°; O3-C4-C5-F6 -44°; C11-C12-C13-O14 -42°; C12-C13-O15-H30 -3°,0.0
2,C1-C2-O3-C4 159°; C2-O3-C4-C5 64°; O3-C4-C5-F6 54°; C11-C12-C13-O14 112°; C12-C13-O15-H30 179°,2.2
3,C1-C2-O3-C4 -157°; C2-O3-C4-C5 -66°; O3-C4-C5-F6 -175°; C11-C12-C13-O14 -25°; C12-C13-O15-H30 178°,4.7
4,C1-C2-O3-C4 170°; C2-O3-C4-C5 56°; O3-C4-C5-F6 -75°; C11-C12-C13-O14 103°; C12-C13-O15-H30 177°,5.3
5,C1-C2-O3-C4 169°; C2-O3-C4-C5 68°; O3-C4-C5-F6 163°; C11-C12-C13-O14 -52°; C12-C13-O15-H30 0°,6.5

## C1CO[C@H]2CNCC[C@H]2C1

conformer,shape,relative energy (kJ/mol)
1,C5 on C4 equatorial; C8 on C9 axial; O3 on C4 axial; C10 on C9 equatorial,0.0
2,differs in other angles,26.3